**Reaction thermochemistry, computed (gas phase, 298.15 K, ±0.03 eV)**

reaction: type | heat of reaction (eV)
CSC1CNCCO1 + ClCl (chlorine) ⇌ CSC1OCCNC1Cl + Cl (hydrogen chloride): chlorination of a saturated carbon | -1.246